**Enthalpies of homolysis, computed (isolated molecules, 298.15 K, from a machine-learned potential, ±1.9 kJ/mol)**

**Oc1ncccc1S**

| bond | radicals formed | enthalpy of homolysis (kJ/mol) |
| --- | --- | --- |
| C-O | [OH] + Sc1[c]nccc1 | 483 |
| C-S | Oc1[c]cccn1 + [SH] | 377 |
| O-H | [O]c1ncccc1S + [H] | 376 |
| C-H | Oc1n[c]ccc1S + [H] | 458 |
| C-H | Oc1nc[c]cc1S + [H] | 479 |
| C-H | Oc1ncc[c]c1S + [H] | 474 |
| S-H | Oc1ncccc1[S] + [H] | 333 |

**Sc1ccccn1**

| bond | radicals formed | enthalpy of homolysis (kJ/mol) |
| --- | --- | --- |
| C-S | [SH] + [c]1ccccn1 | 355 |
| S-H | [S]c1ccccn1 + [H] | 361 |
| C-H | Sc1[c]cccn1 + [H] | 475 |
| C-H | Sc1c[c]ccn1 + [H] | 469 |
| C-H | Sc1cc[c]cn1 + [H] | 478 |
| C-H | Sc1ccc[c]n1 + [H] | 451 |

**Sc1cccnc1**

| bond | radicals formed | enthalpy of homolysis (kJ/mol) |
| --- | --- | --- |
| C-S | [SH] + [c]1cccnc1 | 367 |
| S-H | [S]c1cccnc1 + [H] | 338 |
| C-H | Sc1[c]ccnc1 + [H] | 471 |
| C-H | Sc1c[c]cnc1 + [H] | 473 |
| C-H | Sc1cc[c]nc1 + [H] | 452 |
| C-H | Sc1[c]nccc1 + [H] | 448 |

**Sc1cccnc1-c1ccccc1**

| bond | radicals formed | enthalpy of homolysis (kJ/mol) |
| --- | --- | --- |
| C-S | [SH] + [c]1cccnc1-c1ccccc1 | 353 |
| C-C | Sc1[c]nccc1 + [c]1ccccc1 | 468 |
| S-H | [S]c1cccnc1-c1ccccc1 + [H] | 340 |
| C-H | Sc1[c]ccnc1-c1ccccc1 + [H] | 471 |
| C-H | Sc1c[c]cnc1-c1ccccc1 + [H] | 474 |
| C-H | Sc1cc[c]nc1-c1ccccc1 + [H] | 450 |
| C-H | Sc1cccnc1-c1[c]cccc1 + [H] | 477 |
| C-H | Sc1cccnc1-c1c[c]ccc1 + [H] | 471 |
| C-H | Sc1cccnc1-c1cc[c]cc1 + [H] | 472 |